Calculated forces (±0.009 eV/Å), one bond to hydrogen stretched or pressed. Atoms in the order of the SMILES, hydrogens last

molecule                      bond     relaxed length (Å)  length (Å)  force on H, away from its neighbour (eV/Å)  energy above the relaxed shape (eV)
CC(=O)O/N=C/C=C\[S@@](C)=O    C6–H15   1.081               1.406       -4.800                                      1.046
C#C[C@@H](C=O)/C=C/OC(F)(F)F  C6–H16   1.082               1.406       -4.810                                      1.051
CC#CCC(OC)(OC)[Si](C)(C)C     C13–H33  1.088               1.305       -4.031                                      0.535
CNC(=O)N[C@@H]1CO1            C7–H16   1.082               1.189       -2.743                                      0.164
C[Si](C)(C)/C=C/C=C/S         C4–H18   1.091               1.310       -3.938                                      0.529
C[Si](C)(C)/C=C\C=C/Br        C4–H17   1.091               1.308       -3.927                                      0.523